**Enthalpies of isomers, calculated (isolated molecules, 298.15 K)**

C13H27NO4SSi (±1.3 kJ/mol)

| isomer | ΔH relative to the lowest isomer listed (kJ/mol) |
| --- | --- |
| C[Si](C)(CS(N)(=O)=O)[C@]1(CO)CCC[C@H]2[C@H](CO)C[C@H]21 | 0 |
| C[Si](C)(CS(N)(=O)=O)[C@]1(CO)CCC[C@H]2[C@@H](CO)C[C@H]21 | 2 |
| C[Si](C)(CS(N)(=O)=O)[C@]1(CO)CCC[C@@H]2[C@H](CO)C[C@H]21 | 23 |
| C[Si](C)(CS(N)(=O)=O)[C@]1(CO)CCC[C@H]2[C@@H](CO)C[C@@H]21 | 27 |

C9H12NO2P (±2 kJ/mol)

| isomer | ΔH relative to the lowest isomer listed (kJ/mol) |
| --- | --- |
| CC(=O)c1cccnc1P(C)(C)=O | 0 |
| CP(C)c1cccnc1CC(=O)O | 60 |
| COC(=O)c1cnccc1P(C)C | 118 |
| COC(=O)c1ncccc1P(C)C | 126 |
| C[C@H]([N+](=O)[O-])[P@](C)c1ccccc1 | 362 |
| Cc1ccccc1[P@](C)C[N+](=O)[O-] | 363 |

C10H17NO2S (±1 kJ/mol)

| isomer | ΔH relative to the lowest isomer listed (kJ/mol) |
| --- | --- |
| C=C[C@H](O)C[C@@H]1CS[C@@H](C(=O)NC)C1 | 0 |
| C=C[C@H](O)C[C@H]1CS[C@H](C(=O)NC)C1 | 1 |
| C=C[C@H](O)C[C@H]1CS[C@@H](C(=O)NC)C1 | 4 |

C12H14ClN (±1 kJ/mol)

| isomer | ΔH relative to the lowest isomer listed (kJ/mol) |
| --- | --- |
| N[C@H]1C=CCC[C@@H]1c1ccc(Cl)cc1 | 0 |
| N[C@H]1C=CCC[C@H]1c1ccc(Cl)cc1 | 3 |

C9H13N4O3P (±1.1 kJ/mol)

| isomer | ΔH relative to the lowest isomer listed (kJ/mol) |
| --- | --- |
| CC[P@](C)O/N=C/c1ncc(N)c(C(=O)O)n1 | 0 |
| CC[P@](C)O/N=C\c1ncc(N)c(C(=O)O)n1 | 4 |

C10H14O (±0.9 kJ/mol)

| isomer | ΔH relative to the lowest isomer listed (kJ/mol) |
| --- | --- |
| CC#C[C@H]1CC[C@@H]([C@@H]2CO2)C1 | 0 |
| CC#C[C@H]1CC[C@@H]([C@H]2CO2)C1 | 1 |
| CC#C[C@H]1CC[C@H]([C@H]2CO2)C1 | 1 |
| CC#C[C@H]1CC[C@H]([C@@H]2CO2)C1 | 1 |

C13H22N2O6S (±4 kJ/mol)

| isomer | ΔH relative to the lowest isomer listed (kJ/mol) |
| --- | --- |
| CCO[C@]1(C(=O)S(N)(=O)=O)C[C@H](C)[C@@H]2CC[C@]2(NO)[C@H]1C=O | 0 |
| C[C@H]1CCN[C@@]2(/C=N/O)OC[C@H]2[C@@](CO)(S(=O)(=O)CC=O)C1 | 58 |

C13H23N3O (±1.1 kJ/mol)

| isomer | ΔH relative to the lowest isomer listed (kJ/mol) |
| --- | --- |
| NC(=O)[C@H]1CC[C@]23CCC[C@H]2NCC[C@H]3NC1 | 0 |
| NC(=O)[C@H]1CC[C@@]23CCC[C@H]2NCC[C@H]3NC1 | 17 |
| NC(=O)[C@H]1CC[C@@]23CCC[C@H]2NCC[C@@H]3NC1 | 53 |
| NC(=O)[C@H]1CC[C@]23CCC[C@@H]2NCC[C@H]3NC1 | 58 |